# Electron affinities of radicals, calculated (isolated molecules, 298.15 K, ±3 kJ/mol)

radical: anion | electron affinity (kJ/mol)
COC(=O)c1cccc(C=CCC[O])c1: COC(=O)c1cccc(C=CCC[O-])c1 | 212
[CH2]S(=O)(=O)c1ccc(O)c(Cc2ccccc2)c1: [CH2-]S(=O)(=O)c1ccc(O)c(Cc2ccccc2)c1 | 223
CS(=O)(=O)c1ccc([O])c(Cc2ccccc2)c1: CS(=O)(=O)c1ccc([O-])c(Cc2ccccc2)c1 | 315